Computed positions (Å), relaxed molecules. Atoms in no particular order

{"atoms": ["N", "O", "H", "H", "N", "H", "H", "H", "C", "O", "H", "C", "C", "H", "C", "N"],
 "positions": [[-0.05, 1.808, -0.961], [-2.763, -0.208, 0.808], [-0.834, 2.36, -0.615], [2.754, -0.283, -2.02], [2.014, 0.295, -1.67], [1.7, 1.111, -2.165], [0.222, 0.14, 1.833], [-0.99, 1.404, 1.488], [-1.593, -0.529, 0.879], [1.599, -1.088, 0.082], [-0.158, -1.972, 0.683], [0.214, 0.843, -0.175], [-0.499, 0.513, 1.107], [-1.812, -2.509, 0.523], [1.346, -0.086, -0.573], [-1.147, -1.8, 0.773]]}

Bonds of each atom but hydrogen, with their lengths:
N1: H3 1.019, C12 1.272
O2: C9 1.215
N5: H4 1.002, H6 1.005, C15 1.340
C9: O2 1.215, C13 1.528, N16 1.351
O10: C15 1.224
C12: N1 1.272, C13 1.504, C15 1.518
C13: H7 1.089, H8 1.086, C9 1.528, C12 1.504
C15: N5 1.340, O10 1.224, C12 1.518
N16: C9 1.351, H11 1.008, H14 1.004

Double bonds: N1=C12, O2=C9, O10=C15

SMILES: N=C(CC(N)=O)C(N)=O

Atoms in the order of the SMILES: N1, C12, C13, C9, N16, O2, C15, N5, O10


{"atoms": ["H", "C", "H", "H", "C", "H", "H", "H", "H", "Cl", "H", "H", "C", "C", "C", "H", "C", "C", "C", "H", "C", "C", "O"],
 "positions": [[1.467, -1.824, 1.255], [1.366, 0.328, 0.919], [-1.523, 0.318, -2.615], [3.766, 1.574, 2.6], [3.092, 0.863, 2.161], [-2.274, 1.865, -0.039], [-0.097, -1.66, -2.221], [-0.119, 1.708, 0.243], [3.647, -1.151, 2.761], [-0.702, -2.732, -0.232], [-3.721, -0.321, -1.691], [-2.972, -0.527, -0.039], [-0.384, -0.077, -0.816], [0.117, -1.433, -1.181], [1.876, -0.842, 1.408], [-2.976, 2.094, -1.7], [-2.962, -0.014, -0.989], [3.002, -0.489, 2.213], [-1.604, 0.365, -1.536], [1.18, -1.541, -0.988], [0.237, 0.697, 0.092], [-2.518, 1.422, -0.993], [2.105, 1.38, 1.387]]}

Bonds of each atom but hydrogen, with their lengths:
C2: C15 1.367, C21 1.447, O23 1.368
C5: H4 1.074, C18 1.356, O23 1.357
Cl10: C14 1.805
C13: C14 1.491, C19 1.484, C21 1.345
C14: H7 1.086, Cl10 1.805, C13 1.491, H20 1.086
C15: H1 1.075, C2 1.367, C18 1.428
C17: H11 1.078, H12 1.080, C19 1.512, C22 1.503
C18: C5 1.356, H9 1.075, C15 1.428
C19: H3 1.083, C13 1.484, C17 1.512, C22 1.499
C21: C2 1.447, H8 1.082, C13 1.345
C22: H6 1.080, H16 1.078, C17 1.503, C19 1.499
O23: C2 1.368, C5 1.357

Double bond: C13=C21
Aromatic bonds: C2:C15, C2:O23, C5:C18, C5:O23, C15:C18

C13=C21 Z: C14 and C2 on the same side

SMILES: ClC/C(=C\c1ccco1)C1CC1

Atoms in the order of the SMILES: Cl10, C14, C13, C21, C2, C15, C18, C5, O23, C19, C17, C22